## Computed electron affinities of radicals (isolated molecules, 298.15 K, machine-learned potential, ±2 kJ/mol)

| radical | anion | electron affinity (kJ/mol) |
| --- | --- | --- |
| CC(=O)OCNC(=O)[C](N)C(C)(C)C | CC(=O)OCNC(=O)[C-](N)C(C)(C)C | 126 |
| [NH]Cc1cccc(C(=O)NCc2ccccc2)c1 | [NH-]Cc1cccc(C(=O)NCc2ccccc2)c1 | 134 |
| CN(CC1CC1)C(=O)[CH]S | CN(CC1CC1)C(=O)[CH-]S | 145 |
| COC1C[C](Cc2ccccc2)C(=O)O1 | COC1C[C-](Cc2ccccc2)C(=O)O1 | 186 |
| [CH2]C(=O)c1cc(C(C)C)ccn1 | [CH2-]C(=O)c1cc(C(C)C)ccn1 | 193 |
| [CH2]C(=O)c1cccc(C=CCC(C)C)c1 | [CH2-]C(=O)c1cccc(C=CCC(C)C)c1 | 204 |
| [CH2]C(=O)OCNC(=O)C(N)C(C)(C)C | [CH2-]C(=O)OCNC(=O)C(N)C(C)(C)C | 224 |
| CN(CC1CC1)C(=O)C[S] | CN(CC1CC1)C(=O)C[S-] | 236 |
| [CH2]C(=O)c1ccc(C#N)o1 | [CH2-]C(=O)c1ccc(C#N)o1 | 247 |
| [CH2]S(=O)(=O)c1cccc(C(=O)CS(C)(=O)=O)c1 | [CH2-]S(=O)(=O)c1cccc(C(=O)CS(C)(=O)=O)c1 | 253 |
| [CH2]S(=O)(=O)CC(=O)c1cccc(S(C)(=O)=O)c1 | [CH2-]S(=O)(=O)CC(=O)c1cccc(S(C)(=O)=O)c1 | 284 |
| C[Si](C)(C)C1CC(SCBr)C(Cl)(C(=O)OC2=CN=C[N]2)O1 | C[Si](C)(C)C1CC(SCBr)C(Cl)(C(=O)Oc2cnc[n-]2)O1 | 291 |
| NCc1cccc(C(=O)[N]Cc2ccccc2)c1 | NCc1cccc(C(=O)[N-]Cc2ccccc2)c1 | 304 |
| CC(=O)OC[N]C(=O)C(N)C(C)(C)C | CC(=O)OC[N-]C(=O)C(N)C(C)(C)C | 316 |
| CS(=O)(=O)[CH]C(=O)c1cccc(S(C)(=O)=O)c1 | CS(=O)(=O)[CH-]C(=O)c1cccc(S(C)(=O)=O)c1 | 354 |
| CCc1cc(C([O])=O)ccc1F | CCc1cc(C(=O)[O-])ccc1F | 356 |